**Deprotonation enthalpies, computed (isolated molecules, 298.15 K, machine-learned potential, ±2 kJ/mol)**

**OCCC(Br)CCc1ccccc1**

| ion formed | atom | deprotonation enthalpy (kJ/mol) |
| --- | --- | --- |
| [O-]CCC(Br)CCc1ccccc1 | O | 1512 |

**OCCC(Br)CF**

| ion formed | atom | deprotonation enthalpy (kJ/mol) |
| --- | --- | --- |
| [O-]CCC(Br)CF | O | 1516 |

**C#CC(C#N)CCN**

| ion formed | atom | deprotonation enthalpy (kJ/mol) |
| --- | --- | --- |
| C#C[C-](C#N)CCN | C | 1459 |
| [C-]#CC(C#N)CCN | C | 1526 |

**C#CC(C#N)Cc1ccc(Cl)cc1**

| ion formed | atom | deprotonation enthalpy (kJ/mol) |
| --- | --- | --- |
| C#C[C-](C#N)Cc1ccc(Cl)cc1 | C | 1444 |
| [C-]#CC(C#N)Cc1ccc(Cl)cc1 | C | 1513 |